Conformers, computed (isolated molecules, atoms numbered as in the SMILES, hydrogens last, ±0.1 kcal/mol)

C(=N\c1cnc(CN[C@@]23CCC[C@H]2CCO3)s1)/Oc1cnn[nH]1:

conformer: shape | energy above the lowest (kcal/mol)
- 1: C1-N2-C3-C4 174°; N5-C6-C7-N8 159°; C6-C7-N8-C9 155°; C7-N8-C9-C10 70°; N2-C1-O18-C19 0°; hydrogen bond N23-H···N2 2.13 Å | 0.00
- 2: C1-N2-C3-C4 -173°; N5-C6-C7-N8 -32°; C6-C7-N8-C9 -89°; C7-N8-C9-C10 70°; N2-C1-O18-C19 1°; hydrogen bond N23-H···N2 2.13 Å | 0.84
- 3: C1-N2-C3-C4 47°; N5-C6-C7-N8 -44°; C6-C7-N8-C9 160°; C7-N8-C9-C10 77°; N2-C1-O18-C19 1°; hydrogen bond N23-H···N2 2.13 Å | 1.28
- 4: C1-N2-C3-C4 49°; N5-C6-C7-N8 50°; C6-C7-N8-C9 -164°; C7-N8-C9-C10 78°; N2-C1-O18-C19 2°; hydrogen bond N23-H···N2 2.13 Å | 2.38
- 5: C1-N2-C3-C4 47°; N5-C6-C7-N8 108°; C6-C7-N8-C9 167°; C7-N8-C9-C10 75°; N2-C1-O18-C19 2°; hydrogen bond N23-H···N2 2.13 Å | 2.89

C(=N\c1cnc2ccccc2n1)/c1ccno1:

- 1: C1-N2-C3-C4 -156°; N2-C1-C13-C14 2° | 0.00
- 2: C1-N2-C3-C4 158°; N2-C1-C13-C14 180° | 1.33

C(=N/c1cnc2ncnnc2n1)/c1ccno1:

- 1: C1-N2-C3-C4 -129°; N2-C1-C13-C14 -26° | 0.00
- 2: C1-N2-C3-C4 115°; N2-C1-C13-C14 169° | 0.50

C(=N\c1cnc2ncnnc2n1)/c1ccno1:

- 1: C1-N2-C3-C4 156°; N2-C1-C13-C14 -1° | 0.00
- 2: C1-N2-C3-C4 179°; N2-C1-C13-C14 -180° | 1.07

C(=N/c1cncc2ccccc12)/c1cc2ccccc2cn1:

- 1: C1-N2-C3-C4 68°; N2-C1-C13-C14 29° | 0.00
- 2: C1-N2-C3-C4 109°; N2-C1-C13-C14 -23° | 0.09
- 3: C1-N2-C3-C4 -115°; N2-C1-C13-C14 32° | 0.15
- 4: C1-N2-C3-C4 93°; N2-C1-C13-C14 -2° | 0.22

C(=N\c1cncc2ccccc12)/c1cc2ccccc2cn1:

- 1: C1-N2-C3-C4 47°; N2-C1-C13-C14 3° | 0.00
- 2: C1-N2-C3-C4 48°; N2-C1-C13-C14 179° | 3.25
- 3: C1-N2-C3-C4 106°; N2-C1-C13-C14 -179° | 5.77